Bond lengths and angles (computed, isolated molecules, atoms numbered as in the SMILES, hydrogens last)

**CC(=O)[C@H]1CC[C@H]2C[C@H](NC(=O)c3nnoc3C=O)N[C@H]21**

| bond | length (Å) |
| --- | --- |
| C1-C2 | 1.505 |
| C2=O3 | 1.214 |
| C2-C4 | 1.513 |
| C4-C5 | 1.532 |
| C5-C6 | 1.529 |
| C6-C7 | 1.539 |
| C7-C8 | 1.540 |
| C8-C9 | 1.523 |
| C9-N10 | 1.475 |
| N10-C11 | 1.343 |
| C11=O12 | 1.224 |
| C11-C13 | 1.483 |
| C13:N14 | 1.376 |
| N14:N15 | 1.257 |
| N15:O16 | 1.415 |
| O16:C17 | 1.332 |
| C17-C18 | 1.484 |
| C18=O19 | 1.206 |
| C9-N20 | 1.431 |
| N20-C21 | 1.464 |
| C21-C4 | 1.529 |
| C21-C7 | 1.555 |
| C17:C13 | 1.361 |

| angle | value (degrees) |
| --- | --- |
| C1-C2-O3 | 121.6 |
| C1-C2-C4 | 117.0 |
| O3-C2-C4 | 121.3 |
| C2-C4-C5 | 117.3 |
| C2-C4-C21 | 114.0 |
| C5-C4-C21 | 103.5 |
| C4-C5-C6 | 101.8 |
| C5-C6-C7 | 104.5 |
| C6-C7-C8 | 113.9 |
| C6-C7-C21 | 105.3 |
| C8-C7-C21 | 104.8 |
| C7-C8-C9 | 104.1 |
| C8-C9-N10 | 111.2 |
| C8-C9-N20 | 102.0 |

**CC(=O)[C@H]1CC[C@@H]2C[C@H](NC(=O)c3nnoc3C=O)N[C@H]21**

| bond | length (Å) |
| --- | --- |
| C1-C2 | 1.506 |
| C2=O3 | 1.215 |
| C2-C4 | 1.513 |
| C4-C5 | 1.578 |
| C5-C6 | 1.555 |
| C6-C7 | 1.516 |
| C7-C8 | 1.518 |
| C8-C9 | 1.563 |
| C9-N10 | 1.457 |
| N10-C11 | 1.340 |
| C11=O12 | 1.225 |
| C11-C13 | 1.482 |
| C13:N14 | 1.376 |
| N14:N15 | 1.257 |
| N15:O16 | 1.416 |
| O16:C17 | 1.332 |
| C17-C18 | 1.483 |
| C18=O19 | 1.206 |
| C9-N20 | 1.474 |
| N20-C21 | 1.461 |
| C21-C4 | 1.522 |
| C21-C7 | 1.515 |
| C17:C13 | 1.362 |

| angle | value (degrees) |
| --- | --- |
| C1-C2-O3 | 121.5 |
| C1-C2-C4 | 115.8 |
| O3-C2-C4 | 122.7 |
| C2-C4-C5 | 109.7 |
| C2-C4-C21 | 115.3 |
| C5-C4-C21 | 101.6 |
| C4-C5-C6 | 107.1 |
| C5-C6-C7 | 101.8 |
| C6-C7-C8 | 127.2 |
| C6-C7-C21 | 101.3 |
| C8-C7-C21 | 100.4 |
| C7-C8-C9 | 101.5 |
| C8-C9-N10 | 112.3 |
| C8-C9-N20 | 108.6 |

**CC(=O)[C@H]1CC[C@@H]2C[C@H](NC(=O)c3nnoc3C=O)N[C@@H]21**

| bond | length (Å) |
| --- | --- |
| C1-C2 | 1.507 |
| C2=O3 | 1.213 |
| C2-C4 | 1.512 |
| C4-C5 | 1.536 |
| C5-C6 | 1.530 |
| C6-C7 | 1.536 |
| C7-C8 | 1.530 |
| C8-C9 | 1.527 |
| C9-N10 | 1.444 |
| N10-C11 | 1.345 |
| C11=O12 | 1.222 |
| C11-C13 | 1.483 |
| C13:N14 | 1.376 |
| N14:N15 | 1.257 |
| N15:O16 | 1.416 |
| O16:C17 | 1.332 |
| C17-C18 | 1.484 |
| C18=O19 | 1.206 |
| C9-N20 | 1.456 |
| N20-C21 | 1.465 |
| C21-C4 | 1.525 |
| C21-C7 | 1.554 |
| C17:C13 | 1.362 |

| angle | value (degrees) |
| --- | --- |
| C1-C2-O3 | 121.7 |
| C1-C2-C4 | 116.8 |
| O3-C2-C4 | 121.5 |
| C2-C4-C5 | 115.6 |
| C2-C4-C21 | 114.0 |
| C5-C4-C21 | 103.9 |
| C4-C5-C6 | 102.3 |
| C5-C6-C7 | 104.4 |
| C6-C7-C8 | 117.2 |
| C6-C7-C21 | 105.7 |
| C8-C7-C21 | 104.4 |
| C7-C8-C9 | 103.2 |
| C8-C9-N10 | 114.2 |
| C8-C9-N20 | 102.4 |

**CC(=O)[C@H]1CC[C@H]2CCCC[C@H]21**

| bond | length (Å) |
| --- | --- |
| C1-C2 | 1.509 |
| C2=O3 | 1.212 |
| C2-C4 | 1.514 |
| C4-C5 | 1.537 |
| C5-C6 | 1.544 |
| C6-C7 | 1.536 |
| C7-C8 | 1.526 |
| C8-C9 | 1.526 |
| C9-C10 | 1.524 |
| C10-C11 | 1.525 |
| C11-C12 | 1.529 |
| C12-C4 | 1.545 |
| C12-C7 | 1.535 |

| angle | value (degrees) |
| --- | --- |
| C1-C2-O3 | 121.2 |
| C1-C2-C4 | 116.2 |
| O3-C2-C4 | 122.5 |
| C2-C4-C5 | 114.8 |
| C2-C4-C12 | 112.7 |
| C5-C4-C12 | 104.7 |
| C4-C5-C6 | 106.0 |
| C5-C6-C7 | 105.7 |
| C6-C7-C8 | 115.3 |
| C6-C7-C12 | 103.6 |
| C8-C7-C12 | 114.0 |
| C7-C8-C9 | 112.7 |
| C8-C9-C10 | 110.7 |
| C9-C10-C11 | 110.6 |

**CC(=O)[C@H]1CC[C@H]2CCCC[C@@H]21**

| bond | length (Å) |
| --- | --- |
| C1-C2 | 1.508 |
| C2=O3 | 1.213 |
| C2-C4 | 1.511 |
| C4-C5 | 1.562 |
| C5-C6 | 1.547 |
| C6-C7 | 1.525 |
| C7-C8 | 1.517 |
| C8-C9 | 1.530 |
| C9-C10 | 1.529 |
| C10-C11 | 1.530 |
| C11-C12 | 1.517 |
| C12-C4 | 1.520 |
| C12-C7 | 1.525 |

| angle | value (degrees) |
| --- | --- |
| C1-C2-O3 | 121.7 |
| C1-C2-C4 | 116.1 |
| O3-C2-C4 | 122.2 |
| C2-C4-C5 | 111.6 |
| C2-C4-C12 | 115.1 |
| C5-C4-C12 | 104.3 |
| C4-C5-C6 | 105.5 |
| C5-C6-C7 | 104.4 |
| C6-C7-C8 | 118.4 |
| C6-C7-C12 | 102.4 |
| C8-C7-C12 | 111.4 |
| C7-C8-C9 | 109.5 |
| C8-C9-C10 | 112.0 |
| C9-C10-C11 | 112.1 |

**CC(=O)[C@H]1CC[C@@H]2CCCC[C@H]21**

| bond | length (Å) |
| --- | --- |
| C1-C2 | 1.507 |
| C2=O3 | 1.213 |
| C2-C4 | 1.517 |
| C4-C5 | 1.550 |
| C5-C6 | 1.543 |
| C6-C7 | 1.522 |
| C7-C8 | 1.517 |
| C8-C9 | 1.529 |
| C9-C10 | 1.528 |
| C10-C11 | 1.530 |
| C11-C12 | 1.520 |
| C12-C4 | 1.550 |
| C12-C7 | 1.526 |

| angle | value (degrees) |
| --- | --- |
| C1-C2-O3 | 121.3 |
| C1-C2-C4 | 116.8 |
| O3-C2-C4 | 121.9 |
| C2-C4-C5 | 112.2 |
| C2-C4-C12 | 110.1 |
| C5-C4-C12 | 103.9 |
| C4-C5-C6 | 106.7 |
| C5-C6-C7 | 104.1 |
| C6-C7-C8 | 117.8 |
| C6-C7-C12 | 102.2 |
| C8-C7-C12 | 111.1 |
| C7-C8-C9 | 109.8 |
| C8-C9-C10 | 111.7 |
| C9-C10-C11 | 112.0 |